Computed enthalpies of isomers (gas phase, 298.15 K, ±1.7 kJ/mol)

**C14H24FN7O**

| isomer | relative enthalpy (kJ/mol) |
| --- | --- |
| CC[C@H]1C[C@@H](/N=N/[C@@]2(Oc3ncn[nH]3)CC[C@H](F)C[C@H]2NN)C1 | 0.0 |
| CC[C@H]1C[C@H](/N=N/[C@@]2(Oc3ncn[nH]3)CC[C@@H](F)C[C@H]2NN)C1 | 13.4 |

**C9H11ClS**

| isomer | relative enthalpy (kJ/mol) |
| --- | --- |
| Cl[C@@H]1CC[C@@H](c2cccs2)C1 | 0.0 |
| C#CC[C@@H](C=C)S/C=C\CCl | 293.0 |
| C=C[C@@H](CCl)S/C=C\C#CC | 264.0 |